Enthalpies of isomers, computed (gas phase, 298.15 K)

C11H11ClF3NO2S (±0.3 kcal/mol)

isomer,ΔH relative to the lowest isomer listed (kcal/mol)
CN[C@H]1c2cc(OC(F)(F)F)ccc2O[C@@H](Cl)[C@H]1S,3.0
CN[C@H]1c2cc(OC(F)(F)F)ccc2O[C@@H](Cl)[C@@H]1S,2.9
CN[C@H]1c2cc(OC(F)(F)F)ccc2O[C@H](Cl)[C@@H]1S,1.4
CN[C@H]1c2cc(OC(F)(F)F)ccc2O[C@H](Cl)[C@H]1S,0.0

C14H17N5O2S (±0.9 kcal/mol)

isomer,ΔH relative to the lowest isomer listed (kcal/mol)
C#C[C@]12C[C@@H](N(C)/C=N/O)[C@@]1(/N=N/c1ccsc1)OC[C@@H]2N,137.5
CCc1c(NN)cc(SCNc2ccccn2)cc1[N+](=O)[O-],80.3
CC[C@H](O)/C(=N/O/C=C\c1ccc(SC)cc1)c1nnn[nH]1,76.0
O=S(=O)(N[C@H]1CC[C@@H]1NCc1ccccc1)c1ncncn1,35.9
CC(=O)Nc1nnc2c(c1S)C[C@H](Oc1cn[nH]c1)CCC2,25.9
CC(=O)CSC(C)(C)c1cccc(NC(=O)c2cn[nH]n2)n1,0.0

C6H12O (±0.17 kcal/mol)

isomer,ΔH relative to the lowest isomer listed (kcal/mol)
CC(C)C/C=C/O,0.5
CC(C)C/C=C\O,0.0

C9H10O3 (±0.2 kcal/mol)

isomer,ΔH relative to the lowest isomer listed (kcal/mol)
CC#CCC(=O)/C=C(/O)[C@H]1CO1,6.1
CC#CCC(=O)/C=C(\O)[C@H]1CO1,0.0